Conformers, calculated (isolated molecules, atoms numbered as in the SMILES, hydrogens last, ±0.4 kJ/mol)

**CCN(c1cnc(C(C)=O)[nH]1)[C@]1(NC(=O)C2CCC2)COC[C@@H]1C**

conformer: shape | energy above the lowest (kJ/mol)
1: C1-C2-N3-C4 151°; C2-N3-C4-C5 -100°; N6-C7-C8-C9 0°; C2-N3-C12-N13 -30°; N3-C12-N13-C14 -64°; hydrogen bond N11-H···O15 1.89 Å | 0.0
2: C1-C2-N3-C4 -63°; C2-N3-C4-C5 -34°; N6-C7-C8-C9 1°; C2-N3-C12-N13 126°; N3-C12-N13-C14 -70° | 8.1
3: C1-C2-N3-C4 73°; C2-N3-C4-C5 -92°; N6-C7-C8-C9 4°; C2-N3-C12-N13 69°; N3-C12-N13-C14 -178°; hydrogen bond N11-H···O21 1.98 Å | 17.2
4: C1-C2-N3-C4 -90°; C2-N3-C4-C5 18°; N6-C7-C8-C9 -1°; C2-N3-C12-N13 -38°; N3-C12-N13-C14 -74°; hydrogen bond N11-H···O21 1.89 Å | 17.3
5: C1-C2-N3-C4 60°; C2-N3-C4-C5 -104°; N6-C7-C8-C9 -176°; C2-N3-C12-N13 -30°; N3-C12-N13-C14 -67°; hydrogen bond N11-H···O15 1.85 Å | 26.4

**CCN(c1cscc1Cl)S(=O)(=O)[C@H]1CC[C@H](C(=O)O)C1**

1: C1-C2-N3-C4 -73°; C2-N3-C4-C5 103°; C2-N3-S10-O11 30°; N3-S10-C13-C14 -176°; C15-C16-C17-O18 -96° | 0.0
2: C1-C2-N3-C4 76°; C2-N3-C4-C5 -103°; C2-N3-S10-O11 -11°; N3-S10-C13-C14 67°; C15-C16-C17-O18 -95° | 0.3
3: C1-C2-N3-C4 -68°; C2-N3-C4-C5 -72°; C2-N3-S10-O11 -28°; N3-S10-C13-C14 179°; C15-C16-C17-O18 -105° | 6.2
4: C1-C2-N3-C4 -126°; C2-N3-C4-C5 -102°; C2-N3-S10-O11 112°; N3-S10-C13-C14 66°; C15-C16-C17-O18 -97° | 12.0

**CCN(c1nc(C(C)(C)C(=O)O)[nH]c1CO)[C@H](Cl)CN**

1: C1-C2-N3-C4 -73°; C2-N3-C4-N5 -90°; N5-C6-C7-C8 45°; C6-C7-C10-O11 16°; C7-C10-O12-H32 -177°; hydrogen bond N13-H···O11 2.02 Å; hydrogen bond N20-H···N5 2.29 Å | 0.0
2: C1-C2-N3-C4 -74°; C2-N3-C4-N5 -91°; N5-C6-C7-C8 35°; C6-C7-C10-O11 26°; C7-C10-O12-H32 -176°; hydrogen bond N13-H···O11 2.04 Å | 0.1
3: C1-C2-N3-C4 51°; C2-N3-C4-N5 -105°; N5-C6-C7-C8 -103°; C6-C7-C10-O11 -120°; C7-C10-O12-H32 179°; hydrogen bond N20-H···N5 2.29 Å | 11.9
4: C1-C2-N3-C4 -57°; C2-N3-C4-N5 -55°; N5-C6-C7-C8 -167°; C6-C7-C10-O11 -130°; C7-C10-O12-H32 179°; hydrogen bond N20-H···N5 2.22 Å | 16.5
5: C1-C2-N3-C4 64°; C2-N3-C4-N5 -157°; N5-C6-C7-C8 -73°; C6-C7-C10-O11 15°; C7-C10-O12-H32 -177°; hydrogen bond N13-H···O11 2.00 Å | 29.4

**CCN1[C@H](C(C)C)N[C@](NO)(C(=O)OC)[C@H]2SC[C@]21C(=O)O**

1: C1-C2-N3-C4 -55°; N3-C4-C5-C6 179°; N8-C9-N10-O11 -68°; C9-N10-O11-H38 127°; N8-C9-C12-O13 -171°; hydrogen bond O22-H···N3 2.01 Å | 0.0
2: C1-C2-N3-C4 108°; N3-C4-C5-C6 171°; N8-C9-N10-O11 -71°; C9-N10-O11-H38 119°; N8-C9-C12-O13 9° | 3.0
3: C1-C2-N3-C4 63°; N3-C4-C5-C6 56°; N8-C9-N10-O11 -70°; C9-N10-O11-H38 122°; N8-C9-C12-O13 4° | 8.9
4: C1-C2-N3-C4 147°; N3-C4-C5-C6 70°; N8-C9-N10-O11 -156°; C9-N10-O11-H38 -85°; N8-C9-C12-O13 49° | 19.2
5: C1-C2-N3-C4 -108°; N3-C4-C5-C6 154°; N8-C9-N10-O11 -69°; C9-N10-O11-H38 84°; N8-C9-C12-O13 165° | 28.5

**CCN1[C@H](C(C)C)N[C@](NO)(C(=O)OC)[C@H]2SC[C@@]21C(=O)O**

1: C1-C2-N3-C4 101°; N3-C4-C5-C6 168°; N8-C9-N10-O11 -62°; C9-N10-O11-H38 59°; N8-C9-C12-O13 -17°; C2 on N3 equatorial; C5 on C4 equatorial; N10 on C9 axial; C12 on C9 equatorial; S17 on C16 equatorial; C18 on C19 equatorial; C20 on C19 axial; hydrogen bond N8-H···O13 2.16 Å; hydrogen bond O11-H···N8 2.26 Å | 0.0
2: C1-C2-N3-C4 -45°; N3-C4-C5-C6 172°; N8-C9-N10-O11 -175°; C9-N10-O11-H38 -105°; N8-C9-C12-O13 -82°; C2 on N3 equatorial; C5 on C4 equatorial; N10 on C9 axial; C12 on C9 equatorial; S17 on C16 equatorial; C18 on C19 equatorial; C20 on C19 axial | 10.2
3: C1-C2-N3-C4 168°; N3-C4-C5-C6 165°; N8-C9-N10-O11 -70°; C9-N10-O11-H38 127°; N8-C9-C12-O13 -171°; hydrogen bond O22-H···N8 1.73 Å | 12.5
4: C1-C2-N3-C4 -147°; N3-C4-C5-C6 45°; N8-C9-N10-O11 177°; C9-N10-O11-H38 -102°; N8-C9-C12-O13 -73°; C2 on N3 axial; C5 on C4 equatorial; N10 on C9 axial; C12 on C9 equatorial; S17 on C16 equatorial; C18 on C19 equatorial; C20 on C19 axial; hydrogen bond O11-H···O21 1.92 Å | 20.4
5: C1-C2-N3-C4 -165°; N3-C4-C5-C6 174°; N8-C9-N10-O11 163°; C9-N10-O11-H38 100°; N8-C9-C12-O13 -33°; C2 on N3 equatorial; C5 on C4 equatorial; N10 on C9 axial; C12 on C9 equatorial; S17 on C16 equatorial; C18 on C19 equatorial; C20 on C19 axial; hydrogen bond N8-H···O13 2.16 Å | 27.6